Conformers (computed, gas phase, atoms numbered as in the SMILES, hydrogens last, ±0.4 kJ/mol)

**CC(C)c1cnc(CC(=O)c2nnco2)cc1C=O**

conformer  shape                                                                                            ΔE (kJ/mol)
1          C1-C2-C4-C5 24°; N6-C7-C8-C9 30°; C7-C8-C9-O10 -121°; C8-C9-C11-N12 9°; C16-C17-C18-O19 1°       0.00
2          C1-C2-C4-C5 -23°; N6-C7-C8-C9 21°; C7-C8-C9-O10 -117°; C8-C9-C11-N12 13°; C16-C17-C18-O19 -4°    0.12
3          C1-C2-C4-C5 26°; N6-C7-C8-C9 -113°; C7-C8-C9-O10 -12°; C8-C9-C11-N12 -1°; C16-C17-C18-O19 173°   0.37
4          C1-C2-C4-C5 98°; N6-C7-C8-C9 98°; C7-C8-C9-O10 17°; C8-C9-C11-N12 1°; C16-C17-C18-O19 -175°      0.44
5          C1-C2-C4-C5 100°; N6-C7-C8-C9 -113°; C7-C8-C9-O10 -12°; C8-C9-C11-N12 0°; C16-C17-C18-O19 -178°  0.54

**N#C[C@@H]1C[C@@H](c2ccccc2)OC1=O**

conformer  shape             ΔE (kJ/mol)
1          C4-C5-C6-C7 115°  0.00
2          C4-C5-C6-C7 79°   0.39

**O=C(CCl)C(=O)CBr**

conformer  shape                                                     ΔE (kJ/mol)
1          O1-C2-C3-Cl4 -115°; O1-C2-C5-O6 -150°; C2-C5-C7-Br8 73°   0.00
2          O1-C2-C3-Cl4 -2°; O1-C2-C5-O6 -156°; C2-C5-C7-Br8 74°     0.44
3          O1-C2-C3-Cl4 -100°; O1-C2-C5-O6 -179°; C2-C5-C7-Br8 -81°  3.44
4          O1-C2-C3-Cl4 0°; O1-C2-C5-O6 -179°; C2-C5-C7-Br8 180°     4.24

**O=C(CO)SCF**

conformer  shape                                                                                               ΔE (kJ/mol)
1          O1-C2-C3-O4 9°; C2-C3-O4-H10 -12°; O1-C2-S5-C6 5°; C2-S5-C6-F7 87°; hydrogen bond O4-H···O1 2.10 Å  0.00
2          O1-C2-C3-O4 -178°; C2-C3-O4-H10 76°; O1-C2-S5-C6 5°; C2-S5-C6-F7 88°                                4.04
3          O1-C2-C3-O4 -1°; C2-C3-O4-H10 1°; O1-C2-S5-C6 0°; C2-S5-C6-F7 180°; hydrogen bond O4-H···O1 2.06 Å  11.61
4          O1-C2-C3-O4 -176°; C2-C3-O4-H10 76°; O1-C2-S5-C6 3°; C2-S5-C6-F7 162°                               14.87